Effects of one substituent, calculated (gas phase, 298.15 K, from a machine-learned potential, ±0.5 kcal/mol):

Bond dissociation enthalpy:

| substituent | molecule | product | bond dissociation enthalpy (kcal/mol) |
| --- | --- | --- | --- |
| vinyl | C=CCSCCl | [CH2]C=C + [S]CCl | 62.6 |
| ethynyl | C#CCSCCl | C#C[CH2] + [S]CCl | 63.4 |
| isopropenyl | C=C(C)CSCCl | [CH2]C(=C)C + [S]CCl | 64.4 |
| phenyl | ClCSCc1ccccc1 | [S]CCl + [CH2]c1ccccc1 | 65.0 |
| cyano | N#CCSCCl | [CH2]C#N + [S]CCl | 66.1 |
| formyl | O=CCSCCl | [CH2]C=O + [S]CCl | 68.0 |
| dimethylamino | CN(C)CSCCl | [CH2]N(C)C + [S]CCl | 69.0 |
| methylthio | CSCSCCl | [CH2]SC + [S]CCl | 69.2 |
| mercapto | SCSCCl | [CH2]S + [S]CCl | 69.4 |
| acetyl | CC(=O)CSCCl | [CH2]C(C)=O + [S]CCl | 69.7 |
| amino | NCSCCl | [CH2]N + [S]CCl | 69.7 |
| acetamido | CC(=O)NCSCCl | [CH2]NC(C)=O + [S]CCl | 69.9 |
| carboxy | O=C(O)CSCCl | [CH2]C(=O)O + [S]CCl | 69.9 |
| methoxycarbonyl | COC(=O)CSCCl | [CH2]C(=O)OC + [S]CCl | 70.4 |
| carbamoyl | NC(=O)CSCCl | [CH2]C(N)=O + [S]CCl | 71.5 |
| chloro | ClCSCCl | [CH2]Cl + [S]CCl | 72.8 |
| nitro | O=[N+]([O-])CSCCl | [CH2][N+](=O)[O-] + [S]CCl | 73.2 |
| methoxy | COCSCCl | [CH2]OC + [S]CCl | 73.5 |
| hydroxy | OCSCCl | [CH2]O + [S]CCl | 73.7 |
| cyclopropyl | ClCSCC1CC1 | [S]CCl + [CH2]C1CC1 | 73.7 |
| acetoxy | CC(=O)OCSCCl | [CH2]OC(C)=O + [S]CCl | 74.2 |
| bromo | ClCSCBr | [S]CCl + [CH2]Br | 74.3 |
| methyl | CCSCCl | [CH2]C + [S]CCl | 75.0 |
| H | CSCCl | [CH3] + [S]CCl | 75.4 |
| ethyl | CCCSCCl | [CH2]CC + [S]CCl | 75.5 |
| tert-butyl | CC(C)(C)CSCCl | [CH2]C(C)(C)C + [S]CCl | 75.9 |
| isopropyl | CC(C)CSCCl | [CH2]C(C)C + [S]CCl | 75.9 |
| trifluoromethyl | FC(F)(F)CSCCl | [CH2]C(F)(F)F + [S]CCl | 75.9 |
| hydroxymethyl | OCCSCCl | [CH2]CO + [S]CCl | 76.4 |
| fluoro | FCSCCl | [CH2]F + [S]CCl | 76.4 |
| aminomethyl | NCCSCCl | [CH2]CN + [S]CCl | 76.4 |
| benzyl | ClCSCCc1ccccc1 | [S]CCl + [CH2]Cc1ccccc1 | 77.0 |
| methylsulfonyl | CS(=O)(=O)CSCCl | [CH2]S(C)(=O)=O + [S]CCl | 78.1 |

| substituent | molecule | product | bond dissociation enthalpy (kcal/mol) |
| --- | --- | --- | --- |
| H | N#Cc1ccc(CC=O)cc1 | N#Cc1ccc([CH]C=O)cc1 + [H] | 82.6 |
| 2-hydroxyethyl | N#Cc1ccc(CC(=O)CCO)cc1 | N#Cc1ccc([CH]C(=O)CCO)cc1 + [H] | 83.8 |
| mercapto | N#Cc1ccc(CC(=O)S)cc1 | N#Cc1ccc([CH]C(=O)S)cc1 + [H] | 83.8 |
| methoxy | COC(=O)Cc1ccc(C#N)cc1 | COC(=O)[CH]c1ccc(C#N)cc1 + [H] | 84.3 |
| phenoxy | N#Cc1ccc(CC(=O)Oc2ccccc2)cc1 | N#Cc1ccc([CH]C(=O)Oc2ccccc2)cc1 + [H] | 84.4 |
| amino | N#Cc1ccc(CC(N)=O)cc1 | N#Cc1ccc([CH]C(N)=O)cc1 + [H] | 84.8 |

Proton affinity:

| substituent | molecule | product | proton affinity (kcal/mol) |
| --- | --- | --- | --- |
| cyano | CSSCC#N | C[SH+]SCC#N | 183.8 |
| nitro | CSSC[N+](=O)[O-] | C[SH+]SC[N+](=O)[O-] | 185.5 |
| trifluoromethyl | CSSCC(F)(F)F | C[SH+]SCC(F)(F)F | 187.1 |
| chloro | CSSCCl | C[SH+]SCCl | 187.8 |
| 4-cyanophenyl | CSSCc1ccc(C#N)cc1 | C[SH+]SCc1ccc(C#N)cc1 | 190.4 |
| hydroxy | CSSCO | C[SH+]SCO | 192.0 |
| ethynyl | C#CCSSC | C#CCS[SH+]C | 192.3 |
| 4-pyridyl | CSSCc1ccncc1 | C[SH+]SCc1ccncc1 | 192.4 |
| 4-(trifluoromethyl)phenyl | CSSCc1ccc(C(F)(F)F)cc1 | C[SH+]SCc1ccc(C(F)(F)F)cc1 | 192.8 |
| cyanomethyl | CSSCCC#N | C[SH+]SCCC#N | 192.9 |
| methylsulfonyl | CSSCS(C)(=O)=O | C[SH+]SCS(C)(=O)=O | 193.0 |
| formyl | CSSCC=O | C[SH+]SCC=O | 194.5 |
| allyl | C=CCCSSC | C=CCCS[SH+]C | 194.8 |
| ethyl | CCCSSC | CCCS[SH+]C | 194.9 |
| 4-chlorophenyl | CSSCc1ccc(Cl)cc1 | C[SH+]SCc1ccc(Cl)cc1 | 194.9 |
| vinyl | C=CCSSC | C=CCS[SH+]C | 195.0 |
| fluoromethyl | CSSCCF | C[SH+]SCCF | 195.1 |
| cyclobutyl | CSSCC1CCC1 | C[SH+]SCC1CCC1 | 195.1 |
| 4-fluorophenyl | CSSCc1ccc(F)cc1 | C[SH+]SCc1ccc(F)cc1 | 195.1 |
| isopropyl | CSSCC(C)C | C[SH+]SCC(C)C | 195.4 |
| tert-butyl | CSSCC(C)(C)C | C[SH+]SCC(C)(C)C | 195.6 |
| carboxy | CSSCC(=O)O | C[SH+]SCC(=O)O | 195.7 |
| methoxy | COCSSC | COCS[SH+]C | 195.8 |
| 2-furyl | CSSCc1ccco1 | C[SH+]SCc1ccco1 | 196.0 |
| propargyl | C#CCCSSC | C#CCCS[SH+]C | 196.1 |
| isopropenyl | C=C(C)CSSC | C=C(C)CS[SH+]C | 196.1 |
| 2-thienyl | CSSCc1cccs1 | C[SH+]SCc1cccs1 | 196.5 |
| dihydroxyboryl | CSSCB(O)O | C[SH+]SCB(O)O | 196.8 |
| carboxymethyl | CSSCCC(=O)O | C[SH+]SCCC(=O)O | 197.1 |
| phenyl | CSSCc1ccccc1 | C[SH+]SCc1ccccc1 | 197.5 |
| propynyl | CC#CCSSC | CC#CCS[SH+]C | 198.2 |
| acetyl | CSSCC(C)=O | C[SH+]SCC(C)=O | 198.5 |
| oxiranyl | CSSCC1CO1 | C[SH+]SCC1CO1 | 198.6 |
| trimethylsilyl | CSSC[Si](C)(C)C | C[SH+]SC[Si](C)(C)C | 198.7 |
| 4-methylphenyl | CSSCc1ccc(C)cc1 | C[SH+]SCc1ccc(C)cc1 | 198.8 |
| dimethylphosphino | CSSCP(C)C | C[SH+]SCP(C)C | 198.8 |
| hydroxymethyl | CSSCCO | C[SH+]SCCO | 199.5 |
| 2-oxopropyl | CSSCCC(C)=O | C[SH+]SCCC(C)=O | 201.0 |
| methoxymethyl | COCCSSC | COCCS[SH+]C | 203.2 |
| benzyl | CSSCCc1ccccc1 | C[SH+]SCCc1ccccc1 | 203.3 |